Computed vibrations of CC(=O)[C@]12C[C@@]1(N(C)CNN)C[C@](N)(F)N2, C9H18FN5O (gas phase, harmonic):

Frequencies (harmonic, cm-1): 50, 75, 82, 97, 113, 130, 162, 171, 186, 221, 228, 244, 255, 315, 332, 341, 359, 380, 385, 430, 460, 478, 485, 516, 542, 582, 608, 634, 661, 704, 778, 798, 800, 817, 831, 903, 910, 934, 938, 957, 977, 996, 1010, 1019, 1057, 1070, 1084, 1111, 1138, 1152, 1182, 1190, 1205, 1219, 1235, 1246, 1294, 1309, 1322, 1341, 1344, 1366, 1376, 1402, 1418, 1453, 1464, 1477, 1479, 1485, 1490, 1492, 1500, 1518, 1524, 1640, 1672, 1740, 2980, 2992, 3047, 3066, 3076, 3083, 3122, 3129, 3130, 3134, 3166, 3236, 3445, 3532, 3535, 3537, 3561, 3635
Zero-point energy: 182.0 kcal/mol
Entropy at 298.15 K (vibrations below 60 cm^-1 counted as 60): 532.1 J/(mol K)
Rotational constants (GHz): 0.756, 0.447, 0.359